Isomers of C8H16N2O, computed (gas phase, 298.15 K, ±0.009 eV)

isomer: enthalpy above the lowest of these (eV)
CN(C)[C@@H]1C[C@H]2OCC[C@H]2N1: 0.000
CN(C)[C@@H]1C[C@@H]2OCC[C@@H]2N1: 0.045
CN(C)[C@@H]1C[C@H]2OCC[C@@H]2N1: 0.611
CN(C)[C@@H]1C[C@@H]2OCC[C@H]2N1: 0.657